**Bond lengths and angles of C[C@@H]1C[C@](NC(=O)c2nn[nH]n2)(S(N)(=O)=O)OCC[C@H]1C(=O)O (computed, isolated molecules, atoms numbered as in the SMILES, hydrogens last)**

| bond | length (Å) |
| --- | --- |
| C1-C2 | 1.526 |
| C2-C3 | 1.533 |
| C3-C4 | 1.532 |
| C4-N5 | 1.444 |
| N5-C6 | 1.356 |
| C6=O7 | 1.214 |
| C6-C8 | 1.491 |
| C8:N9 | 1.354 |
| N9:N10 | 1.305 |
| N10:N11 | 1.321 |
| N11:N12 | 1.318 |
| C4-S13 | 1.859 |
| S13-N14 | 1.619 |
| S13=O15 | 1.428 |
| S13=O16 | 1.426 |
| C4-O17 | 1.392 |
| O17-C18 | 1.430 |
| C18-C19 | 1.521 |
| C19-C20 | 1.542 |
| C20-C21 | 1.510 |
| C21=O22 | 1.205 |
| C21-O23 | 1.348 |
| C20-C2 | 1.532 |
| N12:C8 | 1.325 |
| C1-H24 | 1.091 |
| C1-H25 | 1.090 |
| C1-H26 | 1.089 |
| C2-H27 | 1.092 |
| C3-H28 | 1.093 |
| C3-H29 | 1.089 |
| N5-H30 | 1.008 |
| N11-H31 | 1.007 |
| N14-H32 | 1.011 |
| N14-H33 | 1.018 |
| C18-H34 | 1.093 |
| C18-H35 | 1.087 |
| C19-H36 | 1.090 |
| C19-H37 | 1.091 |
| C20-H38 | 1.091 |
| O23-H39 | 0.966 |

| angle | value (degrees) |
| --- | --- |
| C1-C2-C3 | 110.1 |
| C1-C2-C20 | 109.7 |
| C3-C2-C20 | 112.6 |
| C2-C3-C4 | 115.4 |
| C3-C4-N5 | 108.0 |
| C3-C4-S13 | 106.0 |
| C3-C4-O17 | 116.0 |
| N5-C4-S13 | 111.1 |
| N5-C4-O17 | 112.2 |
| S13-C4-O17 | 103.3 |
| C4-N5-C6 | 126.4 |
| N5-C6-O7 | 126.6 |
| N5-C6-C8 | 111.7 |
| O7-C6-C8 | 121.6 |